Computed tautomers (isolated molecules, 298.15 K, from a machine-learned potential, ±0.4 kcal/mol):

tautomer A: tautomer B; ΔH (A to B) (kcal/mol); ΔG (A to B) (kcal/mol)
C#CCC=CC(=O)CSC: C#CC=CCC(O)=CSC; 5.1; 5.4
C#CCC=CC(=O)CSC: C#CC=CCC(=O)CSC; -1.7; -1.4
C#CCC=CC(=O)CSC: C#CCC=CC(O)=CSC; 9.1; 9.3
C#CCC=CC(=O)CSC: C#CC=CC=C(O)CSC; 2.1; 2.5
Nc1c(C=O)n[nH]c1O: NC1C(=O)N=NC1=CO; 21.3; 22.3
Nc1c(C=O)n[nH]c1O: N=C1C(=O)NNC1C=O; 15.0; 15.5
Nc1c(C=O)n[nH]c1O: NC1=C(O)N=NC1C=O; 24.1; 24.3
Nc1c(C=O)n[nH]c1O: NC1C(O)=NN=C1C=O; 19.2; 19.8